Bond strengths (computed, isolated molecules, 298.15 K, machine-learned potential, ±0.5 kcal/mol):

**CS(=O)(=O)COC(=O)CCN**

bond: radicals formed; bond dissociation enthalpy (kcal/mol)
C-S: [CH3] + NCCC(=O)OC[S](=O)=O; 73.3
C-S: C[S](=O)=O + [CH2]OC(=O)CCN; 68.5
C-O: [CH2]S(C)(=O)=O + NCCC([O])=O; 89.7
C-O: CS(=O)(=O)C[O] + NCC[C]=O; 101.9
C-C: CS(=O)(=O)CO[C]=O + [CH2]CN; 98.5
C-C: [CH2]C(=O)OCS(C)(=O)=O + [CH2]N; 81.8
C-N: [CH2]CC(=O)OCS(C)(=O)=O + [NH2]; 88.6
C-H: [CH2]S(=O)(=O)COC(=O)CCN + [H]; 105.3
C-H: CS(=O)(=O)[CH]OC(=O)CCN + [H]; 101.2
C-H: CS(=O)(=O)COC(=O)[CH]CN + [H]; 96.7
C-H: CS(=O)(=O)COC(=O)C[CH]N + [H]; 92.4
N-H: CS(=O)(=O)COC(=O)CC[NH] + [H]; 100.7

**CS(=O)(=O)COC(=O)CCO**

C-S: [CH3] + O=C(CCO)OC[S](=O)=O; 73.3
C-S: C[S](=O)=O + [CH2]OC(=O)CCO; 68.6
C-O: [CH2]S(C)(=O)=O + [O]C(=O)CCO; 90.6
C-O: CS(=O)(=O)C[O] + O=[C]CCO; 102.3
C-C: CS(=O)(=O)CO[C]=O + [CH2]CO; 99.0
C-C: [CH2]C(=O)OCS(C)(=O)=O + [CH2]O; 86.7
C-O: [CH2]CC(=O)OCS(C)(=O)=O + [OH]; 97.8
C-H: [CH2]S(=O)(=O)COC(=O)CCO + [H]; 105.0
C-H: CS(=O)(=O)[CH]OC(=O)CCO + [H]; 100.5
C-H: CS(=O)(=O)COC(=O)[CH]CO + [H]; 99.1
C-H: CS(=O)(=O)COC(=O)C[CH]O + [H]; 97.5
O-H: CS(=O)(=O)COC(=O)CC[O] + [H]; 108.8

**CS(=O)(=O)COC(=O)CCl**

C-S: [CH3] + O=C(CCl)OC[S](=O)=O; 72.2
C-S: C[S](=O)=O + [CH2]OC(=O)CCl; 66.9
C-O: [CH2]S(C)(=O)=O + [O]C(=O)CCl; 87.8
C-O: CS(=O)(=O)C[O] + O=[C]CCl; 97.5
C-C: CS(=O)(=O)CO[C]=O + [CH2]Cl; 88.7
C-Cl: [CH2]C(=O)OCS(C)(=O)=O + [Cl]; 75.7
C-H: [CH2]S(=O)(=O)COC(=O)CCl + [H]; 104.4
C-H: CS(=O)(=O)[CH]OC(=O)CCl + [H]; 99.8
C-H: CS(=O)(=O)COC(=O)[CH]Cl + [H]; 91.5

**CS(=O)(=O)COC(=O)CF**

C-S: [CH3] + O=C(CF)OC[S](=O)=O; 72.2
C-S: C[S](=O)=O + [CH2]OC(=O)CF; 66.8
C-O: [CH2]S(C)(=O)=O + [O]C(=O)CF; 88.8
C-O: CS(=O)(=O)C[O] + O=[C]CF; 98.6
C-C: CS(=O)(=O)CO[C]=O + [CH2]F; 91.8
C-F: [CH2]C(=O)OCS(C)(=O)=O + [F]; 103.7
C-H: [CH2]S(=O)(=O)COC(=O)CF + [H]; 104.4
C-H: CS(=O)(=O)[CH]OC(=O)CF + [H]; 99.8
C-H: CS(=O)(=O)COC(=O)[CH]F + [H]; 93.8

**CS(=O)(=O)COC(=O)CO**

C-S: [CH3] + O=C(CO)OC[S](=O)=O; 72.2
C-S: C[S](=O)=O + [CH2]OC(=O)CO; 66.3
C-O: [CH2]S(C)(=O)=O + [O]C(=O)CO; 89.6
C-O: CS(=O)(=O)C[O] + O=[C]CO; 100.1
C-C: CS(=O)(=O)CO[C]=O + [CH2]O; 91.3
C-O: [CH2]C(=O)OCS(C)(=O)=O + [OH]; 89.7
C-H: [CH2]S(=O)(=O)COC(=O)CO + [H]; 104.4
C-H: CS(=O)(=O)[CH]OC(=O)CO + [H]; 99.6
C-H: CS(=O)(=O)COC(=O)[CH]O + [H]; 83.9
O-H: CS(=O)(=O)COC(=O)C[O] + [H]; 109.0

**CS(=O)(=O)COC(=O)Cc1ccccc1**

C-S: [CH3] + O=C(Cc1ccccc1)OC[S](=O)=O; 73.6
C-S: C[S](=O)=O + [CH2]OC(=O)Cc1ccccc1; 69.2
C-O: [CH2]S(C)(=O)=O + [O]C(=O)Cc1ccccc1; 89.6
C-O: CS(=O)(=O)C[O] + O=[C]Cc1ccccc1; 101.7
C-C: CS(=O)(=O)CO[C]=O + [CH2]c1ccccc1; 84.3
C-C: [CH2]C(=O)OCS(C)(=O)=O + [c]1ccccc1; 100.4
C-H: [CH2]S(=O)(=O)COC(=O)Cc1ccccc1 + [H]; 104.8
C-H: CS(=O)(=O)[CH]OC(=O)Cc1ccccc1 + [H]; 100.4
C-H: CS(=O)(=O)COC(=O)[CH]c1ccccc1 + [H]; 87.1
C-H: CS(=O)(=O)COC(=O)Cc1[c]cccc1 + [H]; 113.2
C-H: CS(=O)(=O)COC(=O)Cc1c[c]ccc1 + [H]; 112.9
C-H: CS(=O)(=O)COC(=O)Cc1cc[c]cc1 + [H]; 113.1